## Computed effects of one substituent (gas phase, 298.15 K, from a machine-learned potential, ±0.02 eV)

### Bond dissociation enthalpy

substituent,molecule,product,bond dissociation enthalpy (eV)
methylsulfonyl,CC(=O)N1CC1S(C)(=O)=O,CC(=O)N1[CH]C1S(C)(=O)=O + [H],4.555
formyl,CC(=O)N1CC1C=O,CC(=O)N1[CH]C1C=O + [H],4.569
methyl,CC(=O)N1CC1C,CC(=O)N1[CH]C1C + [H],4.576
4-methylphenyl,CC(=O)N1CC1c1ccc(C)cc1,CC(=O)N1[CH]C1c1ccc(C)cc1 + [H],4.605
2-thienyl,CC(=O)N1CC1c1cccs1,CC(=O)N1[CH]C1c1cccs1 + [H],4.611
tert-butyl,CC(=O)N1CC1C(C)(C)C,CC(=O)N1[CH]C1C(C)(C)C + [H],4.641
aminomethyl,CC(=O)N1CC1CN,CC(=O)N1[CH]C1CN + [H],4.694

### Proton affinity

substituent,molecule,product,proton affinity (eV)
H,COCOCC(=O)O,C[OH+]COCC(=O)O,8.981
carboxymethyl,O=C(O)CCOCOCC(=O)O,O=C(O)CC[OH+]COCC(=O)O,9.098
dimethylphosphino,CP(C)COCOCC(=O)O,CP(C)C[OH+]COCC(=O)O,9.103
2-furyl,O=C(O)COCOCc1ccco1,O=C(O)COC[OH+]Cc1ccco1,9.123
2-oxopropyl,CC(=O)CCOCOCC(=O)O,CC(=O)CC[OH+]COCC(=O)O,9.153
trimethylsilyl,C[Si](C)(C)COCOCC(=O)O,C[Si](C)(C)C[OH+]COCC(=O)O,9.230